**Calculated conformers of C[C@@H]1C[C@H](O)C(=O)O1 (isolated molecules, atoms numbered as in the SMILES, hydrogens last, machine-learned potential, ±0.1 kcal/mol)**

conformer: shape, relative energy (kcal/mol)
- 1: C3-C4-O5-H16 -144°, 0.00
- 2: C3-C4-O5-H16 -169°, 1.98